**Conformers (computed, gas phase, atoms numbered as in the SMILES, hydrogens last, machine-learned potential, ±0.4 kJ/mol)**

O=C(N[C@@H]1CCCNC1)[C@]12CCc3nccnc3C[C@@H]1CCCN2:

conformer,shape,relative energy (kJ/mol)
1,O1-C2-N3-C4 5°; C2-N3-C4-C5 -154°; O1-C2-C10-C11 100°; N3 on C4 equatorial; C2 on C10 axial; C11 on C10 equatorial; C19 on C20 equatorial,0.00
2,O1-C2-N3-C4 0°; C2-N3-C4-C5 -86°; O1-C2-C10-C11 97°; N3 on C4 equatorial; C2 on C10 axial; C11 on C10 equatorial; C19 on C20 equatorial,2.10
3,O1-C2-N3-C4 3°; C2-N3-C4-C5 62°; O1-C2-C10-C11 99°; N3 on C4 equatorial; C2 on C10 axial; C11 on C10 equatorial; C19 on C20 equatorial,8.39
4,O1-C2-N3-C4 3°; C2-N3-C4-C5 -157°; O1-C2-C10-C11 99°,26.83
5,O1-C2-N3-C4 3°; C2-N3-C4-C5 -153°; O1-C2-C10-C11 104°; N3 on C4 equatorial; C2 on C10 axial; C11 on C10 equatorial; C19 on C20 equatorial,28.99

O=C(NNc1cnc(C(F)(F)F)nn1)Oc1ccncn1:

conformer,shape,relative energy (kJ/mol)
1,O1-C2-N3-N4 -20°; C2-N3-N4-C5 -57°; N3-N4-C5-C6 161°; N7-C8-C9-F10 57°; O1-C2-O15-C16 -11°,0.00
2,O1-C2-N3-N4 -8°; C2-N3-N4-C5 76°; N3-N4-C5-C6 26°; N7-C8-C9-F10 179°; O1-C2-O15-C16 172°; hydrogen bond N3-H···N21 1.90 Å,0.94
3,O1-C2-N3-N4 17°; C2-N3-N4-C5 61°; N3-N4-C5-C6 -163°; N7-C8-C9-F10 57°; O1-C2-O15-C16 -163°; hydrogen bond N3-H···N21 1.89 Å,1.02
4,O1-C2-N3-N4 -170°; C2-N3-N4-C5 59°; N3-N4-C5-C6 25°; N7-C8-C9-F10 -177°; O1-C2-O15-C16 32°,4.03

CO[C@@H]1C[C@H](NC(C)=O)CO1:

conformer,shape,relative energy (kJ/mol)
1,C1-O2-C3-C4 179°; C4-C5-N6-C7 163°; C5-N6-C7-C8 175°; hydrogen bond N6-H···O2 2.21 Å,0.00
2,C1-O2-C3-C4 179°; C4-C5-N6-C7 166°; C5-N6-C7-C8 174°; hydrogen bond N6-H···O2 2.21 Å,0.02
3,C1-O2-C3-C4 60°; C4-C5-N6-C7 75°; C5-N6-C7-C8 -174°,24.22
4,C1-O2-C3-C4 61°; C4-C5-N6-C7 171°; C5-N6-C7-C8 176°,25.85

N#CN(C(=O)N(c1ccncn1)C(F)F)c1ncon1:

conformer,shape,relative energy (kJ/mol)
1,C2-N3-C4-O5 20°; N3-C4-N6-C7 40°; C4-N6-C7-C8 -159°; C4-N6-C13-F14 121°; C2-N3-C16-N17 31°,0.00
2,C2-N3-C4-O5 21°; N3-C4-N6-C7 40°; C4-N6-C7-C8 -164°; C4-N6-C13-F14 121°; C2-N3-C16-N17 -152°,1.90
3,C2-N3-C4-O5 20°; N3-C4-N6-C7 38°; C4-N6-C7-C8 24°; C4-N6-C13-F14 44°; C2-N3-C16-N17 37°,13.10
4,C2-N3-C4-O5 24°; N3-C4-N6-C7 -142°; C4-N6-C7-C8 7°; C4-N6-C13-F14 27°; C2-N3-C16-N17 -137°,13.40
5,C2-N3-C4-O5 124°; N3-C4-N6-C7 158°; C4-N6-C7-C8 -36°; C4-N6-C13-F14 -41°; C2-N3-C16-N17 163°,16.77

COC/C=C/C=C\C#N:

conformer,shape,relative energy (kJ/mol)
1,C1-O2-C3-C4 180°; O2-C3-C4-C5 0°; C4-C5-C6-C7 -180°,0.00
2,C1-O2-C3-C4 -71°; O2-C3-C4-C5 123°; C4-C5-C6-C7 179°,1.11
3,C1-O2-C3-C4 177°; O2-C3-C4-C5 128°; C4-C5-C6-C7 180°,1.59
4,C1-O2-C3-C4 -83°; O2-C3-C4-C5 -7°; C4-C5-C6-C7 -178°,2.51
5,C1-O2-C3-C4 80°; O2-C3-C4-C5 126°; C4-C5-C6-C7 -178°,7.72

COC/C=C\C=C\C#N:

conformer,shape,relative energy (kJ/mol)
1,C1-O2-C3-C4 -180°; O2-C3-C4-C5 0°; C4-C5-C6-C7 -180°,0.00
2,C1-O2-C3-C4 73°; O2-C3-C4-C5 -122°; C4-C5-C6-C7 -180°,0.67
3,C1-O2-C3-C4 176°; O2-C3-C4-C5 139°; C4-C5-C6-C7 178°,0.72
4,C1-O2-C3-C4 73°; O2-C3-C4-C5 24°; C4-C5-C6-C7 -179°,1.80
5,C1-O2-C3-C4 -81°; O2-C3-C4-C5 -131°; C4-C5-C6-C7 -178°,7.18